Binding of pairs of molecules (computed, gas phase, best geometry found, against the relaxed molecules far apart, machine-learned potential, ±0.1 kcal/mol):

pair	binding energy (kcal/mol)	closest contact
C/N=C/COC with trimethylamine (CN(C)C)	4.5	H···H 2.52 Å
S/C=C/CCl with c1cnc[nH]1	7.0	H···N 2.45 Å
CC(=O)[C@@H](F)Cl with hydrogen fluoride (F)	8.5	O···H 1.72 Å
O=C(Br)[C@@H]1CO1 with bromomethane (CBr)	3.9	O···H 2.74 Å
S/C=C/C=N/Cl with thiophene (c1ccsc1)	5.2	H···C 2.59 Å
hydrosulfide ([SH-]) with water (O)	14.9	S···H 2.24 Å